Calculated proton affinities (isolated molecules, 298.15 K, ±0.5 kcal/mol):

CC(=O)NCC=CC(=O)CNC(C)=O:

ion formed: atom | proton affinity (kcal/mol)
- CC(=O)NCC(=O)C=CCNC(C)=[OH+]: O | 229.5
- CC(=O)NCC=CC(=O)CNC(C)=[OH+]: O | 225.0

FC(F)c1nncc(CSc2ccc3cnccc3c2)n1:

- FC(F)c1nncc(CSc2ccc3c[nH+]ccc3c2)n1: N | 231.5
- FC(F)c1nc(CSc2ccc3cnccc3c2)cn[nH+]1: N | 213.0
- FC(F)c1n[nH+]cc(CSc2ccc3cnccc3c2)n1: N | 207.5
- FC(F)c1nncc(CSc2ccc3cnccc3c2)[nH+]1: N | 206.0
- FC(F)c1nncc(C[SH+]c2ccc3cnccc3c2)n1: S | 195.2

NC(Cl)C1CCCCC1:

- [NH3+]C(Cl)C1CCCCC1: N | 210.6

CC(=N)C#N:

- CC(=[NH2+])C#N: N | 199.8
- CC(=N)C#[NH+]: N | 182.0